Geometry (computed, isolated molecules, Å, at the energy minimum):

17
C7H4F2N4
C 0.0472 -0.0100 -0.0194
N 0.6042 -1.9025 -2.0056
F -1.7851 0.2013 2.3176
C -1.3321 1.3138 1.6874
H -1.9734 -0.8117 -0.0965
N 2.1991 1.5504 0.7317
C -0.0465 1.0028 0.9700
F -2.2800 1.6730 0.7860
N 0.9717 1.7382 1.3239
H -1.3826 -2.4496 -1.8544
H 2.5424 -1.1996 -1.9933
C 1.5508 -1.1061 -1.5692
C -0.6367 -1.7727 -1.4624
C 1.3227 -0.1326 -0.5681
N 2.3678 0.6582 -0.1726
H -1.2002 2.1125 2.4120
C -0.9692 -0.8653 -0.4872

Structure: FC(F)c1nnnc2cnccc12

25
C8H13NO2S
C -0.7074 2.4292 0.8444
H -2.3910 1.5634 1.6877
H -2.5315 1.3365 -0.7978
N -0.0331 3.3382 0.6055
O 1.9807 -2.6065 -0.1762
C 2.4265 -0.4211 -1.4999
O 0.7353 -2.2207 -2.2930
H -2.6709 -0.2054 0.0373
H -1.3815 -0.5888 2.2177
H 1.1657 0.4979 0.9398
C -1.9821 0.6062 -0.2055
C -1.5215 1.2374 1.1160
H 1.9283 0.3112 -2.1278
H 3.2179 -0.9158 -2.0587
H 2.8313 0.0292 -0.5988
S 1.3018 -1.7168 -1.0745
C -0.0154 -0.9341 -0.1569
H -0.6470 -1.8022 0.0640
H -0.3645 0.6928 2.8645
C -0.8031 0.0594 -1.0048
H 1.0086 -1.0659 1.7350
C 0.4722 -0.3200 1.1515
H -1.1509 -0.4236 -1.9158
C -0.7116 0.2285 1.9425
H -0.1566 0.8912 -1.2960

Structure: CS(=O)(=O)[C@H]1CC[C@@H](C#N)CC1

25
C8H13NO2S
H -1.5731 0.3755 1.7527
H 0.7076 -0.4240 1.2661
C -0.0408 2.0957 -0.8332
C 0.4825 3.4529 -1.0037
C 1.0638 1.0645 -1.0860
H 1.3470 -1.0627 -1.0586
O -1.2337 -2.2139 2.0949
H -0.8319 1.9544 -1.5748
C -0.0639 -0.5193 0.4965
C 0.5349 -0.3536 -0.8960
H 0.1339 2.1300 1.3083
N 0.9191 4.5175 -1.1188
H 1.8843 1.2549 -0.3901
H 0.9688 -3.2510 -0.4318
C -1.1716 0.5038 0.7493
H 1.3687 -2.9804 1.3020
H -0.2399 -0.5697 -1.6344
C -0.6398 1.9197 0.5661
O -1.6738 -2.4056 -0.3439
H 1.4616 1.1850 -2.0928
C 0.5973 -3.2558 0.5881
S -0.7686 -2.1444 0.7393
H -1.9854 0.3183 0.0440
H 0.1924 -4.2346 0.8351
H -1.4393 2.6429 0.7215

Structure: CS(=O)(=O)[C@H]1CC[C@H](C#N)CC1

12
C3H4F4O
F -1.9093 -0.4646 1.4971
O -0.1919 0.6092 -0.5357
C -1.1677 -1.2145 0.6071
H -1.7601 -1.3535 -0.2953
F 0.4246 2.3645 -1.6225
H -0.9585 -2.1800 1.0664
F 1.8425 0.7527 -1.4244
H 0.6035 -0.1824 1.2087
C 0.1214 -0.5177 0.2916
H 0.7833 -1.1946 -0.2489
C 0.8434 1.4079 -0.8180
F 1.3688 1.9730 0.2739

Structure: FCCOC(F)(F)F

32
C11H17FO3
C 0.2392 2.3498 0.9398
C 0.0048 2.5230 -0.5579
C -1.2184 1.7421 -1.0315
C -0.9294 0.1117 0.8596
C 0.2970 0.8808 1.3561
H 1.9309 0.6370 -0.0590
C 1.5902 0.2142 0.8824
H -1.4457 -1.9902 0.7382
C 0.4734 -2.6097 -2.2732
H -2.1442 -0.1943 -0.8627
O -0.4786 -1.8158 -1.5561
H -1.3326 1.8494 -2.1102
F 1.0248 -1.7385 2.7575
H 1.4548 -2.5017 -1.8177
H -0.1352 3.5811 -0.7829
O 1.4404 -1.1872 0.6069
C -0.1964 -0.5006 -1.5405
C -0.8627 -1.3283 1.3755
C 0.5695 -1.8490 1.4415
H -2.1142 2.1645 -0.5673
H 0.5210 -2.3001 -3.3137
H -1.2762 -1.3824 2.3819
H 0.8754 2.1927 -1.1221
H 0.2739 0.8274 2.4472
H 0.1191 -3.6315 -2.1939
H -0.5761 2.8284 1.4901
H 1.1586 2.8582 1.2396
C -1.1694 0.2574 -0.6614
O 0.6955 -0.0155 -2.1898
H -1.8038 0.5877 1.3124
H 0.6411 -2.9024 1.1811
H 2.3734 0.3420 1.6301

Structure: COC(=O)[C@@H]1CCC[C@@H]2CO[C@@H](F)C[C@@H]21

32
C11H17FO3
H -1.8729 -1.0355 1.0397
H -0.9971 0.8481 -0.4301
F 1.7722 2.8519 -2.5020
H 0.8608 3.4056 1.5702
H -0.5461 3.1630 0.5195
H -1.4435 1.3389 2.0299
H -0.0955 2.8260 -1.8101
H -0.0857 1.5659 3.1239
C -0.4638 -3.7669 -2.2125
H 1.0663 -1.2680 0.2795
C 0.0446 -0.9356 0.0766
H -1.0764 -0.7203 3.3556
H 1.9597 0.6674 -1.1839
C 0.9247 0.9658 -1.3684
H 0.5936 -0.7908 2.8206
C -0.4131 -0.4852 2.5224
C -0.4200 1.0134 2.2433
O 0.0584 -2.9422 -1.1636
C 0.9019 2.4679 -1.5233
C 0.4770 2.8243 0.7344
C 0.4689 1.3394 1.0515
H -0.7870 -2.3474 1.4866
C -0.4760 -1.7116 -1.1074
C -0.8353 -1.2757 1.2901
H 0.5831 0.5050 -2.2948
O -1.3051 -1.3142 -1.8877
H -1.5317 -3.9152 -2.0768
C 0.0361 0.5653 -0.1935
H 1.4994 1.0504 1.2913
H -0.2898 -3.3031 -3.1795
O 1.3245 3.1211 -0.3658
H 0.0678 -4.7077 -2.1357

Structure: COC(=O)[C@@H]1CCC[C@@H]2CO[C@@H](F)C[C@H]21